Calculated positions (bohr), relaxed molecules. Atoms in no particular order

atom x y z
C1 4.465 0.018 3.967
C2 -4.281 4.653 -1.204
H3 -1.693 -3.722 2.864
H4 -5.230 3.512 0.217
H5 -3.181 6.115 -0.256
C6 0.143 -0.628 -3.194
O7 -1.739 3.921 -4.870
C8 3.818 -0.765 1.547
H9 -2.246 0.428 -0.125
C10 1.588 -2.108 1.113
H11 -5.670 5.578 -2.397
H12 1.770 0.622 -3.423
H13 5.054 -0.336 -0.025
N14 -1.856 0.817 -1.945
C15 0.029 -2.656 3.166
C16 -2.523 3.130 -2.848
H17 3.391 0.081 7.882
H18 -0.933 -0.001 -6.777
C19 0.857 -2.867 -1.525
H20 6.199 1.054 4.270
N21 -0.522 -1.517 -5.684
H22 -2.103 -2.592 -5.589
H23 2.408 -3.843 -2.464
H24 -0.739 -4.175 -1.462
H25 -0.560 -2.319 7.166
C26 2.888 -0.529 6.001
C27 0.670 -1.872 5.596

Bonds of each atom but hydrogen, with their lengths:
C1: C8 2.625, H20 2.043, C26 2.631
C2: H4 2.055, H5 2.061, H11 2.051, C16 2.848
C6: H12 2.064, N14 2.765, C19 2.882, N21 2.726
O7: C16 2.308
C8: C1 2.625, C10 2.639, H13 2.045
C10: C8 2.639, C15 2.635, C19 2.841
N14: C6 2.765, H9 1.902, C16 2.571
C15: H3 2.048, C10 2.635, C27 2.633
C16: C2 2.848, O7 2.308, N14 2.571
C19: C6 2.882, C10 2.841, H23 2.059, H24 2.064
N21: C6 2.726, H18 1.914, H22 1.914
C26: C1 2.631, H17 2.040, C27 2.624
C27: C15 2.633, H25 2.044, C26 2.624

Double bond: O7=C16
Aromatic bonds: C1:C8, C1:C26, C8:C10, C10:C15, C15:C27, C26:C27

SMILES: CC(=O)N[C@H](N)Cc1ccccc1

Atoms in the order of the SMILES: C2, C16, O7, N14, C6, N21, C19, C10, C15, C27, C26, C1, C8


atom x y z
H1 -1.284 -2.629 0.401
O2 -0.462 1.439 -3.845
C3 2.704 -1.581 -0.574
C4 -4.152 1.340 -1.245
H5 4.754 1.292 1.841
H6 -4.904 2.718 -2.563
H7 -5.322 -0.357 -1.265
H8 3.385 -0.583 -2.235
H9 -4.181 2.080 0.680
C10 3.470 -0.308 1.959
H11 3.162 -3.574 -0.719
H12 4.133 -1.594 3.424
C13 -0.111 -1.003 -0.083
C14 -1.491 0.662 -1.955
O15 -0.413 1.678 3.841
C16 0.712 0.421 2.334

Bonds of each atom but hydrogen, with their lengths:
O2: C14 2.288
C3: H8 2.054, C10 2.937, H11 2.050, C13 2.915
C4: H6 2.050, H7 2.061, H9 2.063, C14 2.836
C10: C3 2.937, H5 2.055, H12 2.059, C16 2.877
C13: H1 2.063, C3 2.915, C14 2.860, C16 2.924
C14: O2 2.288, C4 2.836, C13 2.860
O15: C16 2.262
C16: C10 2.877, C13 2.924, O15 2.262

Double bonds: O2=C14, O15=C16

SMILES: CC(=O)[C@H]1CCC1=O

Atoms in the order of the SMILES: C4, C14, O2, C13, C3, C10, C16, O15


atom x y z
N1 1.132 -5.712 -3.102
C2 -2.938 1.700 2.817
H3 -3.416 2.701 4.551
C4 1.265 0.706 -1.445
C5 1.516 -3.592 -3.474
H6 0.310 -2.442 0.549
H7 3.911 -0.529 -4.211
H8 -3.197 2.983 1.231
H9 -4.235 0.116 2.605
H10 1.061 2.386 3.119
O11 1.462 2.993 -1.570
C12 -0.217 0.788 2.913
H13 0.080 -0.484 4.501
N14 0.518 -0.556 0.632
C15 1.932 -0.884 -3.771
H16 0.814 -0.174 -5.341

Bonds of each atom but hydrogen, with their lengths:
N1: C5 2.186
C2: H3 2.058, H8 2.056, H9 2.058, C12 2.871
C4: O11 2.299, N14 2.543, C15 2.895
C5: N1 2.186, C15 2.756
O11: C4 2.299
C12: C2 2.871, H10 2.057, H13 2.056, N14 2.748
N14: C4 2.543, H6 1.899, C12 2.748
C15: C4 2.895, C5 2.756, H7 2.058, H16 2.054

Double bond: C4=O11
Triple bond: N1#C5

SMILES: CCNC(=O)CC#N

Atoms in the order of the SMILES: C2, C12, N14, C4, O11, C15, C5, N1


atom x y z
H1 -7.267 4.854 6.137
H2 3.485 1.939 0.949
H3 -0.627 -3.506 3.175
H4 1.701 -1.348 4.160
C5 0.669 -1.020 0.240
C6 4.665 -4.186 -5.503
Si7 4.966 -3.309 -8.867
H8 -2.814 5.578 7.379
C9 -3.307 3.967 6.224
C10 -5.807 3.564 5.527
C11 3.275 -2.789 -3.905
H12 -8.363 1.149 3.502
C13 1.788 1.540 -0.132
H14 5.611 -5.853 -4.769
H15 -5.036 -1.805 2.121
H16 -0.857 2.903 -2.776
H17 7.620 -2.781 -9.554
C18 0.835 3.274 -1.689
C19 -1.434 2.303 5.433
H20 3.431 -1.020 -9.312
S21 2.895 -3.483 -0.701
C22 -6.422 1.483 4.043
H23 2.308 -1.094 -4.533
H24 1.708 5.108 -1.899
C25 -2.028 0.211 3.948
H26 0.512 2.629 5.977
H27 -1.027 -1.219 -0.918
C28 -4.543 -0.179 3.264
H29 4.064 -5.361 -10.531
C30 -0.001 -1.546 3.013

Bonds of each atom but hydrogen, with their lengths:
C5: C13 2.819, S21 3.451, H27 2.063, C30 2.901
C6: Si7 3.489, C11 2.537, H14 2.052
Si7: C6 3.489, H17 2.792, H20 2.792, H29 2.792
C9: H8 2.043, C10 2.626, C19 2.627
C10: H1 2.042, C9 2.626, C22 2.629
C11: C6 2.537, S21 3.300, H23 2.050
C13: H2 2.051, C5 2.819, C18 2.518
C18: C13 2.518, H16 2.045, H24 2.042
C19: C9 2.627, C25 2.633, H26 2.047
S21: C5 3.451, C11 3.300
C22: C10 2.629, H12 2.042, C28 2.627
C25: C19 2.633, C28 2.635, C30 2.841
C28: H15 2.048, C22 2.627, C25 2.635
C30: H3 2.064, H4 2.062, C5 2.901, C25 2.841

Double bonds: C6=C11, C13=C18
Aromatic bonds: C9:C10, C9:C19, C10:C22, C19:C25, C22:C28, C25:C28

SMILES: C=C[C@H](Cc1ccccc1)S/C=C/[SiH3]

Atoms in the order of the SMILES: C18, C13, C5, C30, C25, C28, C22, C10, C9, C19, S21, C11, C6, Si7


atom x y z
C1 -1.188 -3.459 2.153
C2 1.946 2.049 -4.048
H3 -2.618 -6.979 3.544
S4 2.695 -0.976 -2.555
N5 0.502 3.665 -2.443
H6 -1.800 -4.736 5.924
H7 0.975 -5.522 -0.597
C8 1.677 4.857 -0.460
C9 -0.086 5.927 1.498
H10 0.577 -6.416 4.242
C11 -0.706 -4.326 -0.559
H12 -1.767 6.745 0.639
H13 0.908 1.654 -5.770
C14 -0.437 -2.066 -2.266
C15 -1.275 -5.523 4.105
H16 3.759 2.917 -4.461
O17 -2.239 -1.027 -3.217
H18 -1.325 3.183 -2.227
H19 -2.316 -5.453 -1.179
H20 -0.676 4.394 2.743
H21 0.907 7.344 2.595
O22 -1.481 -1.255 2.670
O23 3.966 4.999 -0.323

Bonds of each atom but hydrogen, with their lengths:
C1: C11 2.888, C15 2.842, O22 2.283
C2: S4 3.456, N5 2.697, H13 2.049, H16 2.052
S4: C2 3.456, C14 3.329
N5: C2 2.697, C8 2.595, H18 1.902
C8: N5 2.595, C9 2.844, O23 2.297
C9: C8 2.844, H12 2.057, H20 2.061, H21 2.049
C11: C1 2.888, H7 2.063, C14 2.845, H19 2.061
C14: S4 3.329, C11 2.845, O17 2.287
C15: C1 2.842, H3 2.059, H6 2.050, H10 2.061
O17: C14 2.287
O22: C1 2.283
O23: C8 2.297

Double bonds: C1=O22, C8=O23, C14=O17

SMILES: CC(=O)CC(=O)SCNC(C)=O

Atoms in the order of the SMILES: C15, C1, O22, C11, C14, O17, S4, C2, N5, C8, C9, O23


atom x y z
F1 -3.537 -3.794 4.660
C2 -3.256 2.092 3.063
C3 5.634 1.216 -0.998
C4 -2.918 -0.440 -3.290
O5 -3.571 1.162 -1.234
H6 -4.995 3.157 3.215
H7 -1.274 4.080 5.874
F8 -6.877 -5.198 2.798
O9 4.074 0.639 -2.957
H10 -3.839 0.376 -4.941
H11 8.654 2.620 -3.225
H12 0.561 -1.999 -5.029
F13 -3.279 -5.253 0.891
O14 4.884 1.706 1.088
C15 -0.119 -0.613 -3.686
H16 8.744 -0.660 -2.722
H17 -3.714 -2.324 -3.005
H18 1.002 2.237 -1.069
C19 -4.764 -3.913 2.456
C20 8.335 1.144 -1.827
C21 -3.226 0.068 1.112
H22 -1.487 -1.038 1.193
H23 0.488 1.517 4.288
C24 1.514 0.836 -2.458
C25 -1.245 2.583 4.488
O26 -5.345 -1.641 1.525
H27 9.554 1.438 -0.208

Bonds of each atom but hydrogen, with their lengths:
F1: C19 2.525
C2: H6 2.045, C21 2.811, C25 2.513
C3: O9 2.570, O14 2.270, C20 2.826
C4: O5 2.687, H10 2.059, C15 2.832, H17 2.065
O5: C4 2.687, C21 2.611
F8: C19 2.497
O9: C3 2.570, C24 2.616
F13: C19 2.540
O14: C3 2.270
C15: C4 2.832, H12 2.046, C24 2.505
C19: F1 2.525, F8 2.497, F13 2.540, O26 2.523
C20: C3 2.826, H11 2.058, H16 2.055, H27 2.048
C21: C2 2.811, O5 2.611, H22 2.063, O26 2.753
C24: O9 2.616, C15 2.505, H18 2.038
C25: C2 2.513, H7 2.040, H23 2.044
O26: C19 2.523, C21 2.753

Double bonds: C2=C25, C3=O14, C15=C24

SMILES: C=C[C@H](OC/C=C/OC(C)=O)OC(F)(F)F

Atoms in the order of the SMILES: C25, C2, C21, O5, C4, C15, C24, O9, C3, C20, O14, O26, C19, F1, F13, F8